Enthalpies of isomers (computed, gas phase, 298.15 K)

**C6H8F2O2 (±0.2 kcal/mol)**

isomer: enthalpy above the lowest of these (kcal/mol)
- CO/C=C\[C@H](C=O)C(F)F: 0.6
- CO/C=C/[C@H](C=O)C(F)F: 0.0

**C10H10N2O3 (±0.2 kcal/mol)**

- CC(=O)O[C@H]1NC(=O)[C@H]1c1ccncc1: 0.6
- CC(=O)O[C@H]1NC(=O)[C@@H]1c1ccncc1: 0.0

**C5H10O4S (±0.2 kcal/mol)**

- COCC(=O)[C@H](O)[S@](C)=O: 0.0
- COCC(=O)[C@H](O)[S@@](C)=O: 0.0

**C7H13NO (±0.4 kcal/mol)**

- COC/N=C/C1CCC1: 17.3
- C#CC[C@](N)(O)CCC: 5.5
- CC[N@]1C[C@H]1CC(C)=O: 0.0

**C10H19NO (±0.2 kcal/mol)**

- C1CNCC[C@H]2COCC[C@H]2C1: 1.1
- C1CNCC[C@H]2COCC[C@@H]2C1: 0.0

**C16H15N3O3S (±0.3 kcal/mol)**

- N[C@]1(OC(=O)c2ccc3nccnc3c2)CC[C@H]2CO[C@H]3S[C@@]231: 9.7
- N[C@]1(OC(=O)c2ccc3nccnc3c2)CC[C@H]2CO[C@@H]3S[C@]231: 0.0

**C20H36N2 (±0.3 kcal/mol)**

- C[C@H]([C@H]1C[C@H]2CCC[C@@H]2[C@@H]2CCCC[C@H]21)[C@H]1CNCCCN1: 11.5
- C[C@H]([C@H]1C[C@H]2CCC[C@H]2[C@H]2CCCC[C@H]21)[C@@H]1CNCCCN1: 7.9
- C[C@H]([C@H]1C[C@H]2CCC[C@H]2[C@@H]2CCCC[C@H]21)[C@@H]1CNCCCN1: 6.4
- C[C@H]([C@H]1C[C@H]2CCC[C@@H]2[C@H]2CCCC[C@@H]21)[C@@H]1CNCCCN1: 0.0

**C10H15N3O (±0.6 kcal/mol)**

- C1Cc2onnc2[C@H]2CCCN[C@H]2C1: 24.1
- C=Cc1cc(NN)cc(CCCO)n1: 20.8
- CC(=O)Nc1[nH]ncc1CC1CCC1: 5.8
- CN(C)NC(=O)NCc1ccccc1: 0.0